# Computed reaction energies (gas phase, 298.15 K, ±2 to 5 kJ/mol)

reaction: type, reaction enthalpy (kJ/mol), ΔG (kJ/mol), log10 K
N#Cc1cccc(NC(N)=O)c1 + O (water) ⇌ N (ammonia) + N#Cc1cccc(NC(=O)O)c1: hydrolysis of the C(=O)-N bond, -4.6, -3.7, 0.7
N#Cc1ccccc1B(O)OCSc1ccccc1 + O[N+](=O)[O-] (nitric acid) ⇌ N#Cc1ccc([N+](=O)[O-])cc1B(O)OCSc1ccccc1 + O (water): nitration of the aromatic ring with nitric acid, -107.3, -100.5, 17.6
N#Cc1ccnc(Nc2cnc(F)nc2Br)c1 + O[N+](=O)[O-] (nitric acid) ⇌ N#Cc1ccnc(Nc2c(Br)nc(F)nc2[N+](=O)[O-])c1 + O (water): nitration of the aromatic ring with nitric acid, -90.5, -82.1, 14.4
N#Cc1ccncc1C(=O)OB(O)OCCO + ClCl (chlorine) ⇌ N#Cc1ccncc1C(=O)OB(O)OC(Cl)CO + Cl (hydrogen chloride): chlorination of a saturated carbon, -131.3, -127.1, 22.3
N#Cc1ccnnc1 + O[N+](=O)[O-] (nitric acid) ⇌ N#Cc1ccnnc1[N+](=O)[O-] + O (water): nitration of the aromatic ring with nitric acid, -81.8, -76.6, 13.4
N#Cc1ccsc1N + ClCl (chlorine) ⇌ N#Cc1c(Cl)csc1N + Cl (hydrogen chloride): chlorination of the aromatic ring, -110.3, -108.6, 19.0
N#Cc1cn(CNC2CCC(C(F)(F)F)C2)nn1 + ClCl (chlorine) ⇌ N#Cc1nnn(CNC2CCC(C(F)(F)F)C2)c1Cl + Cl (hydrogen chloride): chlorination of the aromatic ring, -103.2, -99.9, 17.5
N#Cc1cn[nH]c1 + O[N+](=O)[O-] (nitric acid) ⇌ N#Cc1cn[nH]c1[N+](=O)[O-] + O (water): nitration of the aromatic ring with nitric acid, -87.8, -82.4, 14.4
N#Cc1cn[nH]n1 + O (water) ⇌ NC(=O)c1cn[nH]n1: addition of water to the C≡N bond, -95.8, -50.0, 8.8
N#Cc1cnc(C(=O)O)cc1N + O[N+](=O)[O-] (nitric acid) ⇌ N#Cc1c(N)cc(C(=O)O)nc1[N+](=O)[O-] + O (water): nitration of the aromatic ring with nitric acid, -92.4, -86.5, 15.2
N#Cc1cnc(Oc2ncc[nH]2)nc1 + ClCl (chlorine) ⇌ N#Cc1cnc(Oc2ncc[nH]2)nc1Cl + Cl (hydrogen chloride): chlorination of the aromatic ring, -120.6, -117.5, 20.6
N#Cc1cnc2c(C(OC(F)(F)F)c3cscn3)ccnc2n1 + ClCl (chlorine) ⇌ N#Cc1cnc2c(C(Cl)(OC(F)(F)F)c3cscn3)ccnc2n1 + Cl (hydrogen chloride): chlorination of a saturated carbon, -95.3, -90.0, 15.8